Reaction thermochemistry, calculated (isolated molecules, 298.15 K, ±2 kJ/mol):

reaction: type, heat of reaction (kJ/mol), ΔG (kJ/mol)
SCN=CCCl + methane (C) = CC=NCS + chloromethane (CCl): exchange of groups with methane, 7.4, 1.9
SCN=CCCl + chlorine (ClCl) = SCN=CC(Cl)Cl + hydrogen chloride (Cl): chlorination of a saturated carbon, -108.7, -106.0
SCN=CCCl + water (O) = OCC=NCS + hydrogen chloride (Cl): exchange of chlorine for hydroxyl, 11.9, 15.1
SCN=CCCl + methane (C) = C=NCS + chloroethane (CCCl): exchange of groups with methane, 25.0, 17.8